Bonds broken and formed (calculated, isolated molecules, 298.15 K, bond dissociation enthalpies in kcal/mol, machine-learned potential, ±0.5 kcal/mol)

O=C1CCC(C(=O)O)O1 + [H][H] -> O + O=CC1CCC(=O)O1; broken O-C in O=C1CCC(C(=O)O)O1 109.4, H-H in [H][H] 104.1; formed O-H in O 118.6, C-H in O=CC1CCC(=O)O1 90.5; ΔH 213.5 - 209.1 = 4.4 kcal/mol